Bond dissociation enthalpies, calculated (gas phase, 298.15 K, some bonds left out, from a machine-learned potential, ±2 kJ/mol):

CC=CCOO:

bond: radicals formed; bond dissociation enthalpy (kJ/mol)
C-H: CC=[C]COO + hydrogen atom, [H]; 459.7
C-H: C[C]=CCOO + hydrogen atom, [H]; 454.3
C-C: methyl radical, [CH3] + [CH]=CCOO; 428.8
C-H: [CH2]C=CCOO + hydrogen atom, [H]; 366.2
O-H: CC=CCO[O] + hydrogen atom, [H]; 359.3
C-O: [CH2]C=CC + [O]O; 231.9
O-O: CC=CC[O] + hydroxyl radical, [OH]; 187.7

C1CCNC2CC2CC1:

C-H: [CH]1C2CCCCCNC12 + hydrogen atom, [H]; 454.6
C-H: C1CCNC2C[C]2CC1 + hydrogen atom, [H]; 444.8
C-H: C1CCN[C]2CC2CC1 + hydrogen atom, [H]; 412.7
C-H: [CH]1CCCNC2CC2C1 + hydrogen atom, [H]; 411.0
C-H: [CH]1CCCCNC2CC12 + hydrogen atom, [H]; 406.6
C-H: [CH]1CCCC2CC2NC1 + hydrogen atom, [H]; 405.0
C-H: [CH]1CCNC2CC2CC1 + hydrogen atom, [H]; 404.7
N-H: C1CC[N]C2CC2CC1 + hydrogen atom, [H]; 389.3
C-H: [CH]1CCCCC2CC2N1 + hydrogen atom, [H]; 382.5

CC(=O)OOC(=O)CF:

C-F: [CH2]C(=O)OOC(C)=O + fluorine atom, [F]; 431.4
C-H: [CH2]C(=O)OOC(=O)CF + hydrogen atom, [H]; 415.8
C-H: CC(=O)OOC(=O)[CH]F + hydrogen atom, [H]; 392.9
C-O: acetyl radical, C[C]=O + [O]OC(=O)CF; 357.2
C-O: CC(=O)O[O] + O=[C]CF; 348.0
O-O: CC([O])=O + [O]C(=O)CF; 147.1